Reaction enthalpies from bond strengths (calculated, isolated molecules, 298.15 K, bond dissociation enthalpies in kJ/mol, machine-learned potential, ±3 kJ/mol):

O=C1OCC(CCO)C1F + Cl (hydrogen chloride) -> OCCl + CC1COC(=O)C1F
Broken: C-C in O=C1OCC(CCO)C1F 367.6, Cl-H in Cl (hydrogen chloride) 431.1
Formed: C-Cl in OCCl 348.1, C-H in CC1COC(=O)C1F 427.0
ΔH = 798.7 - 775.1 = 23.6 kJ/mol

COC1(Cl)CCC1C#Cc1nnc(S(=O)(=O)c2nnc[nH]2)o1 + C (methane) -> Cc1nnc(S(=O)(=O)c2nnc[nH]2)o1 + C#CC1CCC1(Cl)OC
Broken: C-C in COC1(Cl)CCC1C#Cc1nnc(S(=O)(=O)c2nnc[nH]2)o1 619.0, C-H in C (methane) 438.0
Formed: C-C in Cc1nnc(S(=O)(=O)c2nnc[nH]2)o1 497.2, C-H in C#CC1CCC1(Cl)OC 557.6
ΔH = 1057.0 - 1054.8 = 2.2 kJ/mol